Electron affinities of radicals, calculated (isolated molecules, 298.15 K, ±2 kJ/mol)

| radical | anion | electron affinity (kJ/mol) |
| --- | --- | --- |
| C=Cc1cnc([S])cn1 | C=Cc1cnc([S-])cn1 | 283 |
| CCC[C](CN)C(N)=O | CCC[C-](CN)C(N)=O | 141 |
| CCCC(CN)C([NH])=O | CCCC(CN)C([NH-])=O | 281 |